## Geometry (computed, isolated molecules, Å, at the energy minimum)

### O=C(CCl)Nc1ccccc1O[C@H]1SCC[C@H]1NO, C12H15ClN2O3S

Rotational constants (GHz): 0.388, 0.261, 0.173

34
O=C(CCl)Nc1ccccc1O[C@H]1SCC[C@H]1NO
O -0.22 -2.67 -3.08
C -0.84 -1.84 -2.46
C -2.36 -1.87 -2.45
Cl -3.07 -0.42 -3.21
N -0.31 -0.85 -1.69
C 1.05 -0.61 -1.46
C 2.08 -1.17 -2.21
C 3.41 -0.85 -1.93
C 3.72 0.04 -0.91
C 2.70 0.60 -0.15
C 1.38 0.28 -0.42
O 0.37 0.87 0.30
C -0.17 0.06 1.35
S 0.92 -0.13 2.78
C 0.10 1.18 3.76
C -0.87 1.88 2.81
C -1.41 0.81 1.87
N -2.21 1.42 0.84
O -2.53 0.37 -0.10
H -2.75 -1.92 -1.44
H -2.68 -2.73 -3.03
H -0.96 -0.24 -1.22
H 1.84 -1.86 -3.01
H 4.19 -1.29 -2.52
H 4.75 0.29 -0.69
H 2.91 1.29 0.66
H -0.40 -0.93 0.96
H 0.85 1.85 4.16
H -0.43 0.71 4.58
H -0.35 2.63 2.23
H -1.68 2.37 3.36
H -2.03 0.10 2.42
H -1.58 2.02 0.31
H -3.41 0.60 -0.40

### O=C(CCl)Nc1cnoc1, C5H5ClN2O2

Rotational constants (GHz): 2.873, 0.570, 0.477

15
O=C(CCl)Nc1cnoc1
O 0.07 1.57 1.22
C -0.01 1.33 0.03
C -0.09 2.50 -0.94
Cl -0.19 2.06 -2.66
N -0.03 0.08 -0.49
C 0.03 -1.07 0.30
C 0.01 -2.40 -0.18
N 0.07 -3.27 0.80
O 0.15 -2.52 1.96
C 0.12 -1.21 1.65
H 0.80 3.11 -0.80
H -0.96 3.08 -0.69
H -0.09 -0.02 -1.48
H -0.06 -2.76 -1.19
H 0.17 -0.51 2.46

### O=C(CCl)c1ccccc1C(=O)N[C@]12CCS[C@H]1CCCCNC2, C18H23ClN2O2S

Rotational constants (GHz): 0.294, 0.140, 0.116

47
O=C(CCl)c1ccccc1C(=O)N[C@]12CCS[C@H]1CCCCNC2
O -2.95 -0.88 0.14
C -2.86 -1.55 1.14
C -3.37 -2.97 1.26
Cl -4.34 -3.47 -0.12
C -2.21 -1.02 2.39
C -2.96 -0.77 3.53
C -2.36 -0.18 4.64
C -1.02 0.16 4.61
C -0.26 -0.09 3.47
C -0.85 -0.68 2.36
C -0.07 -1.06 1.13
O -0.19 -2.18 0.65
N 0.71 -0.08 0.64
C 1.29 -0.12 -0.72
C 2.31 -1.24 -0.82
C 3.41 -0.91 0.19
S 3.55 0.91 0.22
C 2.10 1.18 -0.86
C 2.60 1.57 -2.26
C 1.59 1.97 -3.36
C 0.32 2.70 -2.91
C -0.89 1.80 -2.70
N -0.78 0.91 -1.55
C 0.13 -0.22 -1.71
H -2.48 -3.61 1.32
H -3.95 -3.09 2.17
H -4.01 -1.02 3.55
H -2.95 0.02 5.52
H -0.55 0.62 5.47
H 0.80 0.15 3.45
H 0.56 0.84 1.02
H 1.86 -2.21 -0.61
H 2.71 -1.25 -1.83
H 3.15 -1.26 1.18
H 4.37 -1.34 -0.10
H 1.52 2.01 -0.45
H 3.26 2.41 -2.09
H 3.24 0.77 -2.64
H 1.30 1.10 -3.95
H 2.14 2.61 -4.04
H 0.04 3.41 -3.70
H 0.50 3.29 -2.01
H -1.08 1.24 -3.63
H -1.77 2.43 -2.52
H -1.69 0.58 -1.26
H -0.40 -1.16 -1.50
H 0.51 -0.30 -2.73